Reaction enthalpies from bond strengths, computed (gas phase, 298.15 K, bond dissociation enthalpies in kcal/mol, ±0.6 kcal/mol)

CS(=O)(=O)CC(=O)Cc1ccccc1 + N -> CS(=O)(=O)CN + O=CCc1ccccc1
Broken: C-C in CS(=O)(=O)CC(=O)Cc1ccccc1 87.2, N-H in N 107.2
Formed: C-N in CS(=O)(=O)CN 90.0, C-H in O=CCc1ccccc1 89.4
ΔH = 194.4 - 179.4 = 15.0 kcal/mol